Bonds broken and formed, calculated (gas phase, 298.15 K, bond dissociation enthalpies in kJ/mol, ±2 kJ/mol)

O=C(CS)Nc1cccc(-c2ccccc2)c1 + water (O) → phenol (Oc1ccccc1) + O=C(CS)Nc1ccccc1: ΔH 53.5 kJ/mol
  broken: C-C in O=C(CS)Nc1cccc(-c2ccccc2)c1 494.2, O-H in water (O) 496.4
  formed: C-O in phenol (Oc1ccccc1) 465.9, C-H in O=C(CS)Nc1ccccc1 471.2

O=C(CS)Nc1cccc(CO)c1 + methane (C) → methanol (CO) + Cc1cccc(NC(=O)CS)c1: ΔH 19.4 kJ/mol
  broken: O-C in O=C(CS)Nc1cccc(CO)c1 341.2, C-H in methane (C) 438.0
  formed: O-C in methanol (CO) 384.1, C-H in Cc1cccc(NC(=O)CS)c1 375.7

O=C(CS)Nc1cccc(Cl)c1 + hydrogen sulfide (S) → SCS + O=CNc1cccc(Cl)c1: ΔH 48.1 kJ/mol
  broken: C-C in O=C(CS)Nc1cccc(Cl)c1 343.3, S-H in hydrogen sulfide (S) 380.5
  formed: C-S in SCS 282.0, C-H in O=CNc1cccc(Cl)c1 393.7